Bonds broken and formed, calculated (isolated molecules, 298.15 K, bond dissociation enthalpies in kcal/mol, ±0.5 kcal/mol):

Fc1ccc(Cl)[nH]1 + S -> Sc1ccc(Cl)[nH]1 + F; broken C-F in Fc1ccc(Cl)[nH]1 128.5, S-H in S 90.9; formed C-S in Sc1ccc(Cl)[nH]1 95.8, F-H in F 136.3; ΔH 219.4 - 232.1 = -12.7 kcal/mol